A relaxed molecule: calculated positions (Å); atoms in no particular order

atom x y z
H1 1.607 0.722 0.665
C2 -0.240 -0.395 2.201
H3 0.819 -1.871 -2.539
O4 -0.831 1.864 1.646
C5 -1.286 0.148 -3.851
H6 -0.866 -0.332 3.095
C7 0.561 -0.863 -2.213
H8 -2.023 0.551 -4.499
H9 1.467 -0.261 -2.264
C10 -0.096 0.505 -0.195
H11 -0.082 2.302 1.226
H12 -0.675 1.111 -0.895
O13 1.162 1.163 -0.077
H14 0.787 -1.444 -0.159
C15 -0.828 0.534 1.149
H16 1.178 0.840 2.969
C17 0.064 -0.894 -0.765
H18 -1.867 0.244 0.980
H19 -0.889 -1.427 -0.716
H20 1.592 -0.725 3.066
C21 -0.438 -0.311 -3.126
N22 1.161 -0.038 2.464
H23 -0.275 -1.423 1.843

Bonds of each atom but hydrogen, with their lengths:
C2: H6 1.093, C15 1.522, N22 1.469, H23 1.089
O4: H11 0.964, C15 1.420
C5: H8 1.061, C21 1.206
C7: H3 1.090, H9 1.089, C17 1.531, C21 1.462
C10: H12 1.092, O13 1.425, C15 1.531, C17 1.519
O13: H1 0.971, C10 1.425
C15: C2 1.522, O4 1.420, C10 1.531, H18 1.092
C17: C7 1.531, C10 1.519, H14 1.092, H19 1.093
C21: C5 1.206, C7 1.462
N22: C2 1.469, H16 1.013, H20 1.010

Triple bond: C5#C21

SMILES: C#CCC[C@H](O)[C@H](O)CN

Atoms in the order of the SMILES: C5, C21, C7, C17, C10, O13, C15, O4, C2, N22